Computed reaction energies (gas phase, 298.15 K, ±2 kJ/mol):

reaction,type,heat of reaction (kJ/mol),Gibbs energy of reaction (kJ/mol),log10 K
CC(CO)CCBr ⇌ C=CC(C)CO + hydrogen bromide (Br),loss of hydrogen bromide,68,22,-3.9
CC(CO)CCBr + ammonia (N) ⇌ CC(CO)CCN + hydrogen bromide (Br),exchange of bromine for amino,16,22,-3.9
CC(CO)CCBr + chlorine (ClCl) ⇌ CC(CCBr)C(O)Cl + hydrogen chloride (Cl),chlorination of a saturated carbon,-142,-139,24.4
CC(CO)CCBr + methane (C) ⇌ CC(C)CO + bromoethane (CCBr),exchange of groups with methane,13,2,-0.4
C=NC(=O)CCc1ccccc1 + methane (C) ⇌ C=NC(C)=O + ethylbenzene (CCc1ccccc1),exchange of groups with methane,16,3,-0.4
C=NC(=O)CCc1ccccc1 + chlorine (ClCl) ⇌ C=NC(=O)C(Cl)Cc1ccccc1 + hydrogen chloride (Cl),chlorination of a saturated carbon,-113,-111,19.5
C=NC(=O)CCc1ccccc1 + nitric acid (O[N+](=O)[O-]) ⇌ C=NC(=O)CCc1ccc([N+](=O)[O-])cc1 + water (O),nitration of the aromatic ring with nitric acid,-129,-123,21.5
C=NC(=O)CCc1ccccc1 + methane (C) ⇌ C=NC=O + CCCc1ccccc1,exchange of groups with methane,54,42,-7.3
CCC(Br)C(C)(C)C + chlorine (ClCl) ⇌ CCC(Cl)(Br)C(C)(C)C + hydrogen chloride (Cl),chlorination of a saturated carbon,-110,-106,18.6
CCC(Br)C(C)(C)C + methane (C) ⇌ ethane (CC) + CC(Br)C(C)(C)C,exchange of groups with methane,10,7,-1.2
CCC(Br)C(C)(C)C ⇌ CC=CC(C)(C)C + hydrogen bromide (Br),loss of hydrogen bromide,68,22,-3.8
CCC(Br)C(C)(C)C + ammonia (N) ⇌ CCC(N)C(C)(C)C + hydrogen bromide (Br),exchange of bromine for amino,27,29,-5.0